# Isomers (calculated, gas phase, 298.15 K)

## C8H12O2 (±0.009 eV)

| isomer | enthalpy above the lowest of these (eV) |
| --- | --- |
| CC[C@H]1CC[C@@H](C=O)C1=O | 0.000 |
| CC[C@H]1CC[C@H](C=O)C1=O | 0.012 |

## C8H11F3O (±0.01 eV)

| isomer | enthalpy above the lowest of these (eV) |
| --- | --- |
| C=C[C@H](OC/C=C/CF)C(F)F | 0.000 |
| C=C[C@H](OC/C=C\CF)C(F)F | 0.041 |

## C9H15N2P (±0.02 eV)

| isomer | enthalpy above the lowest of these (eV) |
| --- | --- |
| Cc1cnc(NP(C)C)c(C)c1 | 0.000 |
| CP(C)NCc1ccccc1N | 0.282 |
| CC(C)c1nccc(P(C)C)n1 | 0.571 |
| CNc1cc(P(C)C)ccc1N | 0.616 |
| CC[C@H](c1cncnc1)P(C)C | 0.791 |
| Cc1cc(NN)cc(P(C)C)c1 | 1.474 |
| CC(C)c1cnnc(P(C)C)c1 | 1.629 |
| CC[P@](CNN)c1ccccc1 | 1.950 |

## C9H17ClN4O (±0.03 eV)

| isomer | enthalpy above the lowest of these (eV) |
| --- | --- |
| C=C[C@]1(N)NC[C@]2(Cl)OCC[C@@H]2[C@@H]1NN | 0.000 |
| CN(C)[C@]1(Cl)CCC[C@@H](C#N)N[C@H]1NO | 0.542 |

## C13H16O (±0.01 eV)

| isomer | enthalpy above the lowest of these (eV) |
| --- | --- |
| CC(C)[C@@H]1C=C[C@H](c2ccco2)C=C1 | 0.000 |
| CC(C)[C@@H]1C=C[C@@H](c2ccco2)C=C1 | 0.016 |

## C7H12O3 (±0.009 eV)

| isomer | enthalpy above the lowest of these (eV) |
| --- | --- |
| CC[C@H](C[C@H]1CO1)C(=O)O | 0.000 |
| CC[C@H](C[C@@H]1CO1)C(=O)O | 0.021 |